## Computed reaction enthalpies from bond strengths (gas phase, 298.15 K, bond dissociation enthalpies in kJ/mol, from a machine-learned potential, ±2 kJ/mol)

CCC1CC(CO)CO1 + CCl → CCCC1CC(CO)CO1 + Cl; broken C-H in CCC1CC(CO)CO1 424.6, C-Cl in CCl 349.7; formed C-C in CCCC1CC(CO)CO1 368.7, H-Cl in Cl 431.1; ΔH 774.3 - 799.8 = -25.5 kJ/mol